Conformers (computed, gas phase, atoms numbered as in the SMILES, hydrogens last, ±0.1 kcal/mol):

O=C[C@@](Br)(OC(=O)/C(=N/c1nnc(Cl)o1)c1nnon1)C(=O)O

conformer	shape	energy above the lowest (kcal/mol)
1	O1-C2-C3-Br4 -109°; C2-C3-O5-C6 69°; C3-O5-C6-O7 6°; O5-C6-C8-N9 163°; C8-N9-C10-N11 -27°	0.00
2	O1-C2-C3-Br4 87°; C2-C3-O5-C6 64°; C3-O5-C6-O7 -10°; O5-C6-C8-N9 -18°; C8-N9-C10-N11 -32°; hydrogen bond O23-H···O1 1.82 Å	0.31
3	O1-C2-C3-Br4 -111°; C2-C3-O5-C6 68°; C3-O5-C6-O7 4°; O5-C6-C8-N9 -167°; C8-N9-C10-N11 23°	0.44
4	O1-C2-C3-Br4 -111°; C2-C3-O5-C6 68°; C3-O5-C6-O7 7°; O5-C6-C8-N9 2°; C8-N9-C10-N11 174°	1.20

COC(=O)[SiH2]CP(C)C

conformer	shape	energy above the lowest (kcal/mol)
1	C1-O2-C3-O4 0°; O2-C3-Si5-C6 143°; C3-Si5-C6-P7 -85°; Si5-C6-P7-C8 163°	0.00
2	C1-O2-C3-O4 0°; O2-C3-Si5-C6 -147°; C3-Si5-C6-P7 73°; Si5-C6-P7-C8 -177°	0.24
3	C1-O2-C3-O4 0°; O2-C3-Si5-C6 -168°; C3-Si5-C6-P7 -176°; Si5-C6-P7-C8 77°	0.51
4	C1-O2-C3-O4 1°; O2-C3-Si5-C6 50°; C3-Si5-C6-P7 73°; Si5-C6-P7-C8 -170°	0.53
5	C1-O2-C3-O4 1°; O2-C3-Si5-C6 -39°; C3-Si5-C6-P7 170°; Si5-C6-P7-C8 -80°	1.04

N#CC[C@@H]1C(=O)OC[C@@H]1c1ccc(N)cc1

conformer	shape	energy above the lowest (kcal/mol)
1	C2-C3-C4-C5 -176°; C8-C9-C10-C11 -37°; C12-C13-N14-H25 -158°	0.00
2	C2-C3-C4-C5 55°; C8-C9-C10-C11 149°; C12-C13-N14-H25 -26°	2.99
3	C2-C3-C4-C5 -77°; C8-C9-C10-C11 142°; C12-C13-N14-H25 -157°	3.36
4	C2-C3-C4-C5 56°; C8-C9-C10-C11 152°; C12-C13-N14-H25 156°	3.48
5	C2-C3-C4-C5 -170°; C8-C9-C10-C11 146°; C12-C13-N14-H25 27°	3.68

O=C1CC[C@@H]([N+](=O)[O-])C[C@@H]1[N+](=O)[O-]

conformer	shape	energy above the lowest (kcal/mol)
1	C4-C5-N6-O7 116°; C9-C10-N11-O12 147°	0.00
2	C4-C5-N6-O7 83°; C9-C10-N11-O12 -73°	1.57
3	C4-C5-N6-O7 86°; C9-C10-N11-O12 -37°	3.34

O=C1CC[C@@H]([N+](=O)[O-])C[C@H]1[N+](=O)[O-]

conformer	shape	energy above the lowest (kcal/mol)
1	C4-C5-N6-O7 62°; C9-C10-N11-O12 33°	0.00
2	C4-C5-N6-O7 59°; C9-C10-N11-O12 140°	1.53
3	C4-C5-N6-O7 -142°; C9-C10-N11-O12 40°	2.59
4	C4-C5-N6-O7 81°; C9-C10-N11-O12 138°	3.02

C=C(C)CN(C)/C=C/C(N)=O

conformer	shape	energy above the lowest (kcal/mol)
1	C1-C2-C4-N5 120°; C2-C4-N5-C6 -63°; C4-N5-C7-C8 -162°; C7-C8-C9-N10 -179°; C8-C9-N10-H24 -169°	0.00
2	C1-C2-C4-N5 10°; C2-C4-N5-C6 76°; C4-N5-C7-C8 168°; C7-C8-C9-N10 180°; C8-C9-N10-H24 -169°	0.63
3	C1-C2-C4-N5 10°; C2-C4-N5-C6 76°; C4-N5-C7-C8 166°; C7-C8-C9-N10 178°; C8-C9-N10-H24 169°	0.63
4	C1-C2-C4-N5 4°; C2-C4-N5-C6 88°; C4-N5-C7-C8 1°; C7-C8-C9-N10 -179°; C8-C9-N10-H24 168°	1.11
5	C1-C2-C4-N5 -118°; C2-C4-N5-C6 69°; C4-N5-C7-C8 -2°; C7-C8-C9-N10 -180°; C8-C9-N10-H24 -20°	1.40